# Deprotonation enthalpies (computed, isolated molecules, 298.15 K, from a machine-learned potential, ±1.9 kJ/mol)

## N#CC1OC1C1CC1

| ion formed | atom | deprotonation enthalpy (kJ/mol) |
| --- | --- | --- |
| N#C[C-]1OC1C1CC1 | C | 1550 |

## O=C(CBr)NO

| ion formed | atom | deprotonation enthalpy (kJ/mol) |
| --- | --- | --- |
| O=C(CBr)[N-]O | N | 1412 |
| O=C(CBr)N[O-] | O | 1457 |
| O=C([CH-]Br)NO | C | 1484 |

## CC(OO)C(=O)O

| ion formed | atom | deprotonation enthalpy (kJ/mol) |
| --- | --- | --- |
| CC(OO)C(=O)[O-] | O | 1379 |

## C#CC=CCC(C)C

| ion formed | atom | deprotonation enthalpy (kJ/mol) |
| --- | --- | --- |
| [C-]#CC=CCC(C)C | C | 1561 |

## C1CC(C2CC2)=NN1

| ion formed | atom | deprotonation enthalpy (kJ/mol) |
| --- | --- | --- |
| C1CC(C2CC2)=N[N-]1 | N | 1568 |

## C#Cc1nc(CC)co1

| ion formed | atom | deprotonation enthalpy (kJ/mol) |
| --- | --- | --- |
| [C-]#Cc1nc(CC)co1 | C | 1519 |